Computed positions (Å), relaxed molecules. Atoms in no particular order

atom x y z
C1 -0.874 -0.659 -1.500
C2 -1.277 0.579 1.987
H3 1.196 1.463 -3.037
C4 0.172 0.212 -1.612
C5 2.613 -1.539 -2.011
H6 2.153 -1.621 -1.026
H7 0.692 -0.125 -3.626
C8 1.100 0.413 -2.767
H9 3.659 -1.828 -1.957
C10 -1.590 1.274 4.087
H11 -2.345 -1.230 0.062
H12 2.070 -2.212 -2.674
O13 -2.314 -0.134 2.511
C14 -0.911 0.274 0.625
H15 0.019 2.144 2.770
C16 -1.498 -0.627 -0.225
S17 0.406 1.082 -0.141
C18 2.505 -0.122 -2.507
H19 -1.185 -1.302 -2.310
O20 3.476 0.572 -2.707
H21 -1.503 1.794 5.023
C22 -0.796 1.456 2.912
H23 -3.278 -0.167 4.340
C24 -2.487 0.305 3.787

Bonds of each atom but hydrogen, with their lengths:
C1: C4 1.366, C16 1.420, H19 1.080
C2: O13 1.363, C14 1.443, C22 1.362
C4: C1 1.366, C8 1.495, S17 1.725
C5: H6 1.090, H9 1.087, H12 1.090, C18 1.505
C8: H3 1.088, C4 1.495, H7 1.093, C18 1.526
C10: H21 1.074, C22 1.430, C24 1.354
O13: C2 1.363, C24 1.360
C14: C2 1.443, C16 1.371, S17 1.725
C16: C1 1.420, H11 1.079, C14 1.371
S17: C4 1.725, C14 1.725
C18: C5 1.505, C8 1.526, O20 1.210
O20: C18 1.210
C22: C2 1.362, C10 1.430, H15 1.076
C24: C10 1.354, O13 1.360, H23 1.074

Double bond: C18=O20
Aromatic bonds: C1:C4, C1:C16, C2:O13, C2:C22, C4:S17, C10:C22, C10:C24, O13:C24, C14:C16, C14:S17

SMILES: CC(=O)Cc1ccc(-c2ccco2)s1

Atoms in the order of the SMILES: C5, C18, O20, C8, C4, C1, C16, C14, C2, C22, C10, C24, O13, S17


atom x y z
H1 0.712 4.247 -1.105
C2 -0.403 -1.253 0.281
H3 -1.824 -2.860 0.313
C4 1.602 -0.941 -1.028
O5 0.898 3.308 -1.120
H6 -0.186 -2.418 2.539
O7 -0.695 -2.992 1.964
H8 2.469 -1.356 -1.524
H9 -1.481 0.535 0.754
C10 -0.618 0.120 0.249
H11 -2.142 -1.576 1.478
B12 0.008 2.521 -0.443
C13 0.718 -1.779 -0.363
H14 -1.208 3.952 0.169
O15 -1.089 3.004 0.216
C16 1.372 0.431 -1.059
C17 -1.351 -2.168 1.009
H18 0.896 -2.846 -0.329
C19 0.259 0.984 -0.420
H20 2.061 1.083 -1.580

Bonds of each atom but hydrogen, with their lengths:
C2: C10 1.390, C13 1.396, C17 1.505
C4: H8 1.082, C13 1.388, C16 1.391
O5: H1 0.957, B12 1.367
O7: H6 0.959, C17 1.422
C10: C2 1.390, H9 1.083, C19 1.401
B12: O5 1.367, O15 1.368, C19 1.558
C13: C2 1.396, C4 1.388, H18 1.082
O15: B12 1.368, H14 0.957
C16: C4 1.391, C19 1.397, H20 1.082
C17: C2 1.505, H3 1.089, O7 1.422, H11 1.094
C19: C10 1.401, B12 1.558, C16 1.397

Aromatic bonds: C2:C10, C2:C13, C4:C13, C4:C16, C10:C19, C16:C19

SMILES: OCc1cccc(B(O)O)c1

Atoms in the order of the SMILES: O7, C17, C2, C13, C4, C16, C19, B12, O5, O15, C10


atom x y z
H1 -1.873 1.328 0.115
O2 -0.718 0.013 2.073
H3 -1.389 0.155 -1.118
C4 -0.794 -0.301 0.894
C5 -1.068 0.675 -0.217
H6 0.513 1.996 0.413
C7 2.120 -0.047 -1.476
H8 2.893 -0.668 -1.856
C9 0.186 1.512 -0.508
H10 -0.113 -1.829 2.274
C11 1.266 0.685 -1.042
O12 -0.156 -2.441 1.515
N13 -0.639 -1.599 0.513
H14 -0.059 2.296 -1.223
H15 -0.167 -1.775 -0.361

Bonds of each atom but hydrogen, with their lengths:
O2: C4 1.222
C4: O2 1.222, C5 1.504, N13 1.362
C5: H1 1.088, H3 1.089, C4 1.504, C9 1.536
C7: H8 1.062, C11 1.206
C9: C5 1.536, H6 1.091, C11 1.461, H14 1.089
C11: C7 1.206, C9 1.461
O12: H10 0.976, N13 1.395
N13: C4 1.362, O12 1.395, H15 1.009

Double bond: O2=C4
Triple bond: C7#C11

SMILES: C#CCCC(=O)NO

Atoms in the order of the SMILES: C7, C11, C9, C5, C4, O2, N13, O12


atom x y z
H1 -0.722 1.760 -0.795
H2 -0.949 0.591 -3.047
H3 2.171 -1.688 1.254
H4 -0.794 -0.941 -2.204
N5 1.235 -2.061 1.346
C6 -0.313 0.764 -0.988
O7 -3.043 -0.108 -0.619
H8 -0.357 -2.020 2.675
O9 -3.413 0.200 -2.786
H10 -2.248 -0.172 -0.046
H11 1.320 -3.067 1.404
H12 2.815 2.112 -1.744
C13 0.439 -0.043 2.500
C14 -1.127 0.096 -2.097
H15 1.643 -0.025 -1.618
H16 -0.145 1.683 1.445
H17 1.276 2.996 -1.232
H18 0.670 0.540 3.379
C19 0.617 -1.534 2.573
C20 -2.633 0.077 -1.881
N21 -0.468 -0.014 0.250
H22 -0.034 -0.934 0.176
C23 1.774 2.062 -1.458
C24 1.126 0.901 -1.389
H25 1.189 -1.781 3.471
C26 -0.030 0.607 1.429

Bonds of each atom but hydrogen, with their lengths:
N5: H3 1.012, H11 1.011, C19 1.471
C6: H1 1.094, C14 1.529, N21 1.470, C24 1.500
O7: H10 0.982, C20 1.340
O9: C20 1.201
C13: H18 1.080, C19 1.503, C26 1.338
C14: H2 1.086, H4 1.094, C6 1.529, C20 1.522
C19: N5 1.471, H8 1.093, C13 1.503, H25 1.093
C20: O7 1.340, O9 1.201, C14 1.522
N21: C6 1.470, H22 1.020, C26 1.403
C23: H12 1.081, H17 1.082, C24 1.331
C24: C6 1.500, H15 1.085, C23 1.331
C26: C13 1.338, H16 1.082, N21 1.403

Double bonds: O9=C20, C13=C26, C23=C24

C6 [C@@H]: H1, C14, N21 clockwise seen from C24
C26=C13 Z: N21 and C19 on the same side

SMILES: C=C[C@@H](CC(=O)O)N/C=C\CN

Atoms in the order of the SMILES: C23, C24, C6, C14, C20, O9, O7, N21, C26, C13, C19, N5


atom x y z
C1 -0.613 0.907 -2.683
H2 -0.532 0.855 3.484
H3 -2.008 0.393 1.529
C4 1.740 -0.552 1.391
C5 -0.442 -0.483 0.354
H6 -0.980 -0.987 -3.765
C7 -0.149 0.391 2.590
O8 1.551 0.842 4.646
C9 1.191 0.044 2.514
C10 -1.555 0.571 -1.569
O11 0.564 0.107 -2.804
C12 -0.962 0.124 1.498
H13 1.321 -1.261 -0.586
H14 2.789 -0.801 1.377
C15 -0.448 -0.043 -3.791
O16 -2.434 1.346 -1.270
H17 -0.893 -1.482 -1.483
O18 3.242 0.024 3.567
H19 -0.204 0.344 -4.770
H20 -0.490 1.964 -2.874
H21 -2.319 -1.080 -0.495
C22 -1.342 -0.737 -0.830
N23 2.061 0.324 3.663
C24 0.913 -0.811 0.307

Bonds of each atom but hydrogen, with their lengths:
C1: C10 1.497, O11 1.428, C15 1.469, H20 1.081
C4: C9 1.385, H14 1.078, C24 1.388
C5: C12 1.396, C22 1.509, C24 1.395
C7: H2 1.078, C9 1.386, C12 1.387
O8: N23 1.223
C9: C4 1.385, C7 1.386, N23 1.468
C10: C1 1.497, O16 1.209, C22 1.517
O11: C1 1.428, C15 1.422
C12: H3 1.080, C5 1.396, C7 1.387
C15: C1 1.469, H6 1.084, O11 1.422, H19 1.081
O16: C10 1.209
O18: N23 1.222
C22: C5 1.509, C10 1.517, H17 1.088, H21 1.088
N23: O8 1.223, C9 1.468, O18 1.222
C24: C4 1.388, C5 1.395, H13 1.080

Double bonds: C10=O16, O18=N23
Aromatic bonds: C4:C9, C4:C24, C5:C12, C5:C24, C7:C9, C7:C12

SMILES: O=C(Cc1ccc([N+](=O)[O-])cc1)[C@@H]1CO1

Atoms in the order of the SMILES: O16, C10, C22, C5, C24, C4, C9, N23, O18, O8, C7, C12, C1, C15, O11


atom x y z
H1 -3.998 -0.227 -3.625
C2 2.965 0.724 2.504
H3 1.498 0.417 -1.067
F4 5.535 2.402 0.869
C5 5.218 1.295 1.553
C6 -4.241 -1.053 -1.155
C7 -4.901 -1.456 -2.463
H8 -0.908 -0.269 1.780
C9 3.767 0.950 1.396
C10 3.244 0.841 0.106
N11 -0.822 -0.190 -0.278
F12 6.006 0.317 1.088
O13 -2.236 -0.623 -2.421
F14 5.556 1.503 2.827
H15 -4.395 -2.333 -2.875
C16 1.916 0.505 -0.075
H17 3.881 1.022 -0.748
H18 -4.319 -1.846 -0.410
H19 3.375 0.811 3.498
O20 -2.181 -0.549 -0.152
O21 -4.917 -0.399 -3.397
C22 -0.313 -0.089 0.889
C23 1.628 0.385 2.321
H24 -4.731 -0.171 -0.743
H25 -5.938 -1.722 -2.277
C26 -2.788 -0.724 -1.364
H27 0.996 0.209 3.180
C28 1.097 0.273 1.038

Bonds of each atom but hydrogen, with their lengths:
C2: C9 1.386, H19 1.079, C23 1.391
F4: C5 1.339
C5: F4 1.339, C9 1.500, F12 1.339, F14 1.334
C6: C7 1.519, H18 1.091, H24 1.090, C26 1.504
C7: C6 1.519, H15 1.093, O21 1.411, H25 1.087
C9: C2 1.386, C5 1.500, C10 1.396
C10: C9 1.396, C16 1.382, H17 1.081
N11: O20 1.411, C22 1.277
F12: C5 1.339
O13: C26 1.197
F14: C5 1.334
C16: H3 1.080, C10 1.382, C28 1.401
O20: N11 1.411, C26 1.367
O21: H1 0.962, C7 1.411
C22: H8 1.086, N11 1.277, C28 1.463
C23: C2 1.391, H27 1.081, C28 1.393
C26: C6 1.504, O13 1.197, O20 1.367
C28: C16 1.401, C22 1.463, C23 1.393

Double bonds: N11=C22, O13=C26
Aromatic bonds: C2:C9, C2:C23, C9:C10, C10:C16, C16:C28, C23:C28

N11=C22 E: O20 and C28 on opposite sides

SMILES: O=C(CCO)O/N=C/c1ccc(C(F)(F)F)cc1

Atoms in the order of the SMILES: O13, C26, C6, C7, O21, O20, N11, C22, C28, C23, C2, C9, C5, F14, F12, F4, C10, C16


atom x y z
C1 -0.945 2.492 1.956
H2 1.762 1.559 -1.802
H3 -0.016 -3.568 0.691
H4 2.303 -0.112 -1.553
O5 -0.674 1.370 1.270
F6 -1.780 2.182 2.929
O7 0.817 -2.209 -1.718
C8 -0.655 -3.129 -0.076
H9 0.594 2.502 0.000
C10 0.205 1.517 0.189
C11 0.100 -2.015 -0.759
H12 -0.880 -3.894 -0.812
H13 0.951 0.204 -2.611
C14 1.436 0.526 -1.694
H15 -0.704 -0.749 0.616
N16 -0.082 -0.785 -0.173
H17 -1.575 -2.787 0.395
F18 0.150 3.035 2.489
C19 0.504 0.435 -0.531
F20 -1.509 3.429 1.193

Bonds of each atom but hydrogen, with their lengths:
C1: O5 1.343, F6 1.319, F18 1.333, F20 1.334
O5: C1 1.343, C10 1.401
F6: C1 1.319
O7: C11 1.213
C8: H3 1.091, C11 1.509, H12 1.085, H17 1.089
C10: O5 1.401, H9 1.076, C19 1.334
C11: O7 1.213, C8 1.509, N16 1.375
C14: H2 1.089, H4 1.086, H13 1.086, C19 1.493
N16: C11 1.375, H15 1.005, C19 1.400
F18: C1 1.333
C19: C10 1.334, C14 1.493, N16 1.400
F20: C1 1.334

Double bonds: O7=C11, C10=C19

C19=C10 Z: N16 and O5 on the same side

SMILES: CC(=O)N/C(C)=C\OC(F)(F)F

Atoms in the order of the SMILES: C8, C11, O7, N16, C19, C14, C10, O5, C1, F18, F20, F6


atom x y z
C1 0.511 -0.876 -0.769
H2 2.208 -1.599 0.252
C3 -2.520 3.742 2.851
H4 -0.869 3.209 4.116
H5 0.712 0.129 1.130
H6 -2.916 4.476 3.538
C7 1.600 -1.661 -0.642
H8 3.704 -4.932 -3.252
C9 -1.368 3.028 3.174
C10 -0.991 0.851 0.107
C11 -2.640 2.557 0.760
H12 1.491 -3.905 -4.477
H13 -4.049 4.049 1.375
H14 0.039 1.544 2.567
C15 -1.484 1.832 1.070
C16 2.044 -2.614 -1.623
C17 0.098 0.068 0.238
H18 3.838 -3.584 -0.864
H19 -0.090 -0.948 -1.668
C20 1.943 -3.691 -3.526
H21 -3.137 2.372 -0.184
C22 3.104 -3.473 -1.644
C23 -0.856 2.086 2.296
H24 -1.576 0.755 -0.802
C25 -3.155 3.503 1.638
O26 1.325 -2.741 -2.776
C27 3.035 -4.176 -2.885

Bonds of each atom but hydrogen, with their lengths:
C1: C7 1.348, C17 1.441, H19 1.084
C3: H6 1.081, C9 1.393, C25 1.390
C7: C1 1.348, H2 1.083, C16 1.438
C9: C3 1.393, H4 1.081, C23 1.386
C10: C15 1.460, C17 1.348, H24 1.085
C11: C15 1.399, H21 1.083, C25 1.390
C15: C10 1.460, C11 1.399, C23 1.401
C16: C7 1.438, C22 1.365, O26 1.365
C17: C1 1.441, H5 1.085, C10 1.348
C20: H12 1.074, O26 1.359, C27 1.356
C22: C16 1.365, H18 1.077, C27 1.428
C23: C9 1.386, H14 1.081, C15 1.401
C25: C3 1.390, C11 1.390, H13 1.080
O26: C16 1.365, C20 1.359
C27: H8 1.074, C20 1.356, C22 1.428

Double bonds: C1=C7, C10=C17
Aromatic bonds: C3:C9, C3:C25, C9:C23, C11:C15, C11:C25, C15:C23, C16:C22, C16:O26, C20:O26, C20:C27, C22:C27

C1=C7 E: C17 and C16 on opposite sides
C17=C10 E: C1 and C15 on opposite sides

SMILES: C(/C=C/c1ccco1)=C\c1ccccc1

Atoms in the order of the SMILES: C17, C1, C7, C16, C22, C27, C20, O26, C10, C15, C11, C25, C3, C9, C23